## Calculated tautomers (isolated molecules, 298.15 K, machine-learned potential, ±2 kJ/mol)

| tautomer A | tautomer B | ΔH (A to B) (kJ/mol) | ΔG (A to B) (kJ/mol) | B at equilibrium (%) |
| --- | --- | --- | --- | --- |
| C#CCOC(O)C(O)=CN | C#CCOC(=O)C(O)CN | -85.8 | -85.2 | >99 |
| C#CCOC(O)=C(O)CN | C#CCOC(=O)C(O)CN | -99.4 | -99.5 | >99 |
| C#CCOC(O)C(O)C=N | C#CCOC(=O)C(O)CN | -87.5 | -87.8 | >99 |
| C#CCOC(O)C(=O)CN | C#CCOC(=O)C(O)CN | -60.3 | -58.2 | >99 |
| C#CCOC(O)=C(O)N(C)C | C#CCOC(=O)C(O)N(C)C | -101.7 | -100.1 | >99 |
| C#CCOC(O)C(=O)N(C)C | C#CCOC(=O)C(O)N(C)C | 18.2 | 20.3 | <1 |
| C#CCOC(O)C(O)=NC(C)=O | C#CCOC(=O)C(O)NC(C)=O | -63.7 | -67.6 | >99 |
| C#CCOC(O)C(=O)NC(=C)O | C#CCOC(=O)C(O)NC(C)=O | -96.1 | -100.0 | >99 |
| C#CCOC(O)C(O)=NC(=C)O | C#CCOC(=O)C(O)NC(C)=O | -144.0 | -149.2 | >99 |
| C#CCOC(O)=C(O)N=C(C)O | C#CCOC(=O)C(O)NC(C)=O | -129.4 | -132.3 | >99 |
| C#CCOC(O)C(=O)OC | C#CCOC(=O)C(O)OC | 7.8 | 6.8 | 6 |
| C#CCOC(O)=C(O)OC | C#CCOC(=O)C(O)OC | -118.4 | -117.4 | >99 |
| C#CCOC(=O)C(O)OC(=C)O | C#CCOC(=O)C(O)OC(C)=O | -109.9 | -111.2 | >99 |
| C#CCOC(O)C(=O)OC(=C)O | C#CCOC(=O)C(O)OC(C)=O | -131.0 | -132.5 | >99 |
| C#CCOC(O)=C(O)OC(=C)O | C#CCOC(=O)C(O)OC(C)=O | -233.8 | -235.4 | >99 |
| C#CCOC(O)C(=O)OC(C)=O | C#CCOC(=O)C(O)OC(C)=O | -43.2 | -43.2 | >99 |
| C=CC(O)=C(O)OCBr | C=CC(O)C(=O)OCBr | -71.1 | -72.8 | >99 |
| C=CC(=O)C(O)OCBr | C=CC(O)C(=O)OCBr | -27.7 | -30.1 | >99 |
| C=CC(=O)C(O)OCC | C=CC(O)C(=O)OCC | -54.2 | -54.1 | >99 |
| C=CC(O)=C(O)OCC | C=CC(O)C(=O)OCC | -87.4 | -86.6 | >99 |
| C=CC(=O)C(O)OCC(F)(F)F | C=CC(O)C(=O)OCC(F)(F)F | -46.8 | -46.0 | >99 |
| C=CC(O)=C(O)OCC(F)(F)F | C=CC(O)C(=O)OCC(F)(F)F | -83.0 | -84.5 | >99 |
| C=CC(O)C(=O)OC=C(N)O | C=CC(O)C(=O)OCC(N)=O | -100.9 | -101.9 | >99 |
| C=CC(O)=C(O)OC=C(N)O | C=CC(O)C(=O)OCC(N)=O | -190.4 | -188.9 | >99 |
| C=CC(=O)C(O)OCC(N)=O | C=CC(O)C(=O)OCC(N)=O | -44.6 | -48.2 | >99 |
| C=CC(O)=C(O)OCC(=N)O | C=CC(O)C(=O)OCC(N)=O | -130.9 | -134.0 | >99 |
| C=CC(O)=C(O)OCCN | C=CC(O)C(=O)OCCN | -73.0 | -77.8 | >99 |
| C=CC(=O)C(O)OCCN | C=CC(O)C(=O)OCCN | -56.2 | -56.8 | >99 |
| C=CC(O)=C(O)OCCO | C=CC(O)C(=O)OCCO | -82.7 | -82.7 | >99 |
| C=CC(=O)C(O)OCCO | C=CC(O)C(=O)OCCO | -50.3 | -47.6 | >99 |
| C=CC(O)=C(O)OCF | C=CC(O)C(=O)OCF | -76.5 | -77.4 | >99 |
| C=CC(=O)C(O)OCF | C=CC(O)C(=O)OCF | -36.1 | -35.8 | >99 |